## Enthalpies of isomers (calculated, isolated molecules, 298.15 K)

### C6H8N2O2 (±1.9 kJ/mol)

isomer	relative enthalpy (kJ/mol)
CN(C)c1cc(C=O)no1	129
CC(=O)Nc1cc(C)no1	3
CC(=O)c1cc(CN)on1	75
CC(=O)Nc1cc(C)on1	0
CC(=O)c1cc(CN)no1	79

### C12H19F3N2O2 (±1.2 kJ/mol)

isomer	relative enthalpy (kJ/mol)
CC(=O)[C@H]1CC[C@H]2[C@H](CNC[C@@H]2OC(F)(F)F)NC1	0
CC(=O)[C@H]1CC[C@@H]2[C@H](CNC[C@@H]2OC(F)(F)F)NC1	3
CC(=O)[C@H]1CC[C@H]2[C@@H](CNC[C@@H]2OC(F)(F)F)NC1	1
CC(=O)[C@H]1CC[C@H]2[C@@H](CNC[C@H]2OC(F)(F)F)NC1	9

### C15H19N5O3S (±1.4 kJ/mol)

isomer	relative enthalpy (kJ/mol)
CO[C@]1(C(=O)Nc2ccncn2)CCS[C@@H]([C@H](O)n2ccnc2)C1	0
CO[C@]1(C(=O)Nc2ccncn2)CCS[C@H]([C@@H](O)n2ccnc2)C1	4
CO[C@]1(C(=O)Nc2ccncn2)CCS[C@H]([C@H](O)n2ccnc2)C1	12

### C18H24N2O2 (±4 kJ/mol)

isomer	relative enthalpy (kJ/mol)
C[C@H](c1ccccc1)[C@H]1O[C@H]2CCCC[C@]23[C@@H](/C=N/O)N[C@H]13	252
CN(c1cccc2c1CC[C@H]2/C=N/O)[C@H]1CCC[C@H](C=O)C1	203
C(#C[C@H]1CNCO[C@@H]1Oc1ccccc1)[C@H]1CCCCCN1	272
CO[C@]1(N(C)C)CC[C@H](O)C[C@H]1/C=C/c1ccccc1C#N	160
NC(=O)[C@H]1CO[C@H]2C[C@H]3C[C@@H](CNc4ccccc4)C[C@H]3[C@H]21	0

### C8H10N6O4S2 (±4 kJ/mol)

isomer	relative enthalpy (kJ/mol)
CCSc1nc(S(C)(=O)=O)c(C(=O)Nc2nn[nH]n2)o1	0
O=[N+]([O-])[C@H]1[C@@H](/C=N\O)[C@H](S)SC[C@@H]1/N=C/c1nnno1	484
CC(=O)N(C)[C@H](O)Sc1nc(N)sc1Oc1nnon1	120

### C11H15NS (±2 kJ/mol)

isomer	relative enthalpy (kJ/mol)
CS[C@H]1CCN(c2ccccc2)C1	18
Cc1ccc(C(=S)CN(C)C)cc1	69
C/N=C(\CCc1ccccc1)SC	25
c1cncc(SCC2CCCC2)c1	12
CSC/N=C/CCc1ccccc1	42
SC1CCN(c2ccccc2)CC1	0

### C19H27N3O (±1.4 kJ/mol)

isomer	relative enthalpy (kJ/mol)
C=CN1CCC[C@H]2[C@H]3CCC[C@@H]3[C@H](C(=O)c3cnc[nH]3)CC[C@@H]21	33
C=CN1CCC[C@H]2[C@H]3CCC[C@H]3[C@@H](C(=O)c3cnc[nH]3)CC[C@H]21	39
C=CN1CCC[C@H]2[C@@H]3CCC[C@H]3[C@H](C(=O)c3cnc[nH]3)CC[C@H]21	0
C=CN1CCC[C@H]2[C@H]3CCC[C@@H]3[C@@H](C(=O)c3cnc[nH]3)CC[C@@H]21	28

### C12H14O2 (±3 kJ/mol)

isomer	relative enthalpy (kJ/mol)
COC(=O)[C@H]1C[C@@H]1c1ccc(C)cc1	0
CC(=O)C[C@H]1C[C@H]1Oc1ccccc1	74
CC(=O)O[C@H]1C[C@@H]1Cc1ccccc1	14
COc1ccc([C@H]2C[C@@H]2[C@H]2CO2)cc1	203